## Calculated effects of one substituent (gas phase, 298.15 K, from a machine-learned potential, ±0.02 eV)

### Bond dissociation enthalpy

substituent,molecule,product,bond dissociation enthalpy (eV)
H,NC(=O)COc1ccccc1,NC(=O)COc1[c]cccc1 + [H],4.895
methoxycarbonyl,COC(=O)c1cccc(OCC(N)=O)c1,COC(=O)c1cc[c]c(OCC(N)=O)c1 + [H],4.905
mercapto,NC(=O)COc1cccc(S)c1,NC(=O)COc1[c]ccc(S)c1 + [H],4.930
acetamido,CC(=O)Nc1cccc(OCC(N)=O)c1,CC(=O)Nc1cc[c]c(OCC(N)=O)c1 + [H],4.935
benzyl,NC(=O)COc1cccc(Cc2ccccc2)c1,NC(=O)COc1[c]ccc(Cc2ccccc2)c1 + [H],4.950

substituent,molecule,product,bond dissociation enthalpy (eV)
tert-butyl,CCOc1cccc(C(C)(C)C)c1,CCOc1c[c]cc(C(C)(C)C)c1 + [H],4.862
H,CCOc1ccccc1,CCOc1c[c]ccc1 + [H],4.871
phenyl,CCOc1cccc(-c2ccccc2)c1,CCOc1c[c]cc(-c2ccccc2)c1 + [H],4.876
chloro,CCOc1cccc(Cl)c1,CCOc1c[c]cc(Cl)c1 + [H],4.891
cyano,CCOc1cccc(C#N)c1,CCOc1c[c]cc(C#N)c1 + [H],4.914

### Proton affinity

substituent,molecule,product,proton affinity (eV)
phenoxy,O=C(O)N(O)Oc1ccccc1,O=C([OH2+])N(O)Oc1ccccc1,7.321
2-thienyl,O=C(O)N(O)c1cccs1,O=C([OH2+])N(O)c1cccs1,7.517
dihydroxyboryl,O=C(O)N(O)B(O)O,O=C([OH2+])N(O)B(O)O,7.570
4-methoxyphenyl,COc1ccc(N(O)C(=O)O)cc1,COc1ccc(N(O)C(=O)[OH2+])cc1,7.788
4-aminophenyl,Nc1ccc(N(O)C(=O)O)cc1,Nc1ccc(N(O)C(=O)[OH2+])cc1,7.897